**Calculated conformers of CC(C)(CC=O)Cc1ccccc1 (isolated molecules, atoms numbered as in the SMILES, hydrogens last, ±0.004 eV)**

conformer,shape,energy above the lowest (eV)
1,C1-C2-C4-C5 179°; C2-C4-C5-O6 4°; C1-C2-C7-C8 68°; C2-C7-C8-C9 -84°,0.000
2,C1-C2-C4-C5 54°; C2-C4-C5-O6 100°; C1-C2-C7-C8 174°; C2-C7-C8-C9 88°,0.016
3,C1-C2-C4-C5 178°; C2-C4-C5-O6 0°; C1-C2-C7-C8 -60°; C2-C7-C8-C9 -88°,0.044
4,C1-C2-C4-C5 59°; C2-C4-C5-O6 -113°; C1-C2-C7-C8 179°; C2-C7-C8-C9 -92°,0.045
5,C1-C2-C4-C5 -61°; C2-C4-C5-O6 0°; C1-C2-C7-C8 61°; C2-C7-C8-C9 -90°,0.057